## Deprotonation enthalpies (calculated, isolated molecules, 298.15 K, machine-learned potential, ±0.4 kcal/mol)

### C=CC(C)CCS

ion formed: atom, deprotonation enthalpy (kcal/mol)
C=CC(C)CC[S-]: S, 351.8

### C=CCCC(C)C(C)=O

C=CCCC(C)C([CH2-])=O: C, 363.9
C=CCC[C-](C)C(C)=O: C, 367.5

### C=CCCC(C)C=O

C=CCC[C-](C)C=O: C, 362.7

### C=CCCC(C)N

C=CCCC(C)[NH-]: N, 391.1

### C=CCCC(C)O

C=CCCC(C)[O-]: O, 371.9

### C=CCCC(C)OO

C=CCCC(C)O[O-]: O, 366.8

### C=CCCC(C)S

C=CCCC(C)[S-]: S, 350.5